## Reaction enthalpies from bond strengths (calculated, gas phase, 298.15 K, bond dissociation enthalpies in kJ/mol, ±2 kJ/mol)

CCC1CCCC(OC(C)=O)O1 + hydrogen ([H][H]) -> ethane (CC) + CC(=O)OC1CCCCO1: ΔH -22 kJ/mol
  broken: C-C in CCC1CCCC(OC(C)=O)O1 373, H-H in hydrogen ([H][H]) 435
  formed: C-H in ethane (CC) 423, C-H in CC(=O)OC1CCCCO1 407